# Geometry and vibrations, computed (gas phase, Å, at the energy minimum)

## CC(C)(C)c1cccc([C@H](C/C=N/O)c2nc(C(C)(C)C)cs2)c1, C20H28N2OS

Vibrational wavenumbers, cm⁻¹: 12, 16, 30, 33, 42, 47, 60, 98, 115, 122, 126, 136, 186, 216, 231, 232, 250, 256, 272, 278, 286, 299, 303, 309, 322, 325, 326, 335, 339, 344, 373, 387, 397, 405, 443, 463, 485, 502, 534, 551, 556, 575, 622, 647, 672, 708, 723, 731, 762, 795, 815, 817, 839, 883, 895, 906, 917, 936, 946, 949, 952, 956, 957, 962, 965, 969, 1001, 1002, 1016, 1042, 1048, 1052, 1053, 1054, 1102, 1116, 1125, 1144, 1155, 1196, 1219, 1220, 1245, 1246, 1247, 1248, 1270, 1278, 1302, 1309, 1316, 1343, 1345, 1353, 1383, 1394, 1399, 1400, 1402, 1425, 1430, 1441, 1468, 1482, 1483, 1487, 1490, 1495, 1495, 1496, 1506, 1509, 1510, 1510, 1513, 1523, 1529, 1532, 1561, 1631, 1652, 1703, 3028, 3028, 3028, 3028, 3033, 3033, 3047, 3062, 3103, 3103, 3104, 3105, 3107, 3109, 3110, 3111, 3114, 3116, 3116, 3121, 3125, 3127, 3162, 3178, 3193, 3213, 3262, 3846
Zero-point energy: 1164 kJ/mol
Entropy at 298.15 K (vibrations below 60 cm^-1 counted as 60): 707.2 J/(mol K)
Rotational constants (GHz): 0.322, 0.119, 0.103

52
CC(C)(C)c1cccc([C@H](C/C=N/O)c2nc(C(C)(C)C)cs2)c1
C -1.3260 2.2612 -1.6024
H 3.2274 -2.6467 2.6881
C -3.5711 2.0124 -2.6654
H 1.7049 0.2774 -0.1628
H -4.0490 4.3607 -1.3482
H 4.3707 -3.9791 2.4537
H 3.6525 -2.8368 -1.0303
H -3.9130 1.3323 -1.8863
H -1.7102 -0.4823 1.2304
C 0.4901 -3.9433 0.1564
C -0.6336 -0.3380 1.1131
C 1.0441 1.7530 -1.5801
H 0.9956 0.3581 2.3290
C -1.4869 1.3258 -0.5723
H 3.8032 -1.7809 0.3795
C -2.1791 3.9786 -3.2544
H -3.0784 4.4914 -3.5957
C -2.5435 3.0147 -2.1281
S -0.9226 -2.9739 0.1641
C -0.0396 2.4620 -2.0972
H -0.2737 -0.4571 3.2436
C -0.0094 -1.6771 0.8445
H -4.4412 2.5429 -3.0547
C 3.1130 -5.1607 0.3272
H 2.0329 1.9232 -1.9835
C 2.9659 -3.7285 0.8285
C -3.1713 3.8227 -0.9865
H -3.1429 1.4157 -3.4711
C 0.8657 0.8339 -0.5587
H -2.4608 4.5497 -0.5925
H 0.1350 3.1710 -2.8923
N 1.2440 -1.9552 1.0511
H -2.4734 1.1485 -0.1602
H 4.1455 -5.4877 0.4493
H -0.5099 2.4324 2.1491
C -0.4147 0.6161 -0.0461
O -2.0282 2.9267 3.8708
H -1.4700 4.7359 -2.9195
H -3.4846 3.1799 -0.1646
N -1.5213 1.6228 3.7386
C 1.5477 -3.2438 0.6609
C -0.7149 1.5534 2.7555
H 2.6931 -4.3174 2.9012
H 2.8588 -5.2384 -0.7306
C -0.0840 0.2417 2.4300
H 0.4679 -4.9566 -0.2041
H -2.5964 2.8489 4.6398
H 4.9318 -3.1270 0.1574
H 2.4758 -5.8449 0.8885
C 3.8959 -2.8089 0.0324
H -1.7484 3.4543 -4.1080
C 3.3364 -3.6627 2.3126

## CC(C)(C)c1cccc([C@H](C/C=N\O)c2nc(C(C)(C)C)cs2)c1, C20H28N2OS

Vibrational wavenumbers, cm⁻¹: 12, 14, 30, 32, 40, 54, 62, 84, 112, 124, 127, 133, 195, 223, 233, 233, 251, 265, 272, 279, 282, 301, 308, 316, 321, 326, 337, 342, 350, 361, 374, 389, 405, 425, 463, 480, 487, 532, 548, 551, 573, 616, 628, 674, 693, 717, 723, 733, 763, 796, 815, 817, 836, 881, 886, 901, 912, 918, 934, 947, 949, 952, 956, 957, 962, 965, 970, 999, 1016, 1028, 1048, 1050, 1053, 1054, 1082, 1113, 1122, 1145, 1156, 1192, 1215, 1221, 1246, 1246, 1247, 1248, 1270, 1302, 1306, 1318, 1334, 1343, 1347, 1356, 1382, 1386, 1394, 1399, 1399, 1402, 1424, 1429, 1470, 1483, 1483, 1487, 1490, 1494, 1495, 1496, 1506, 1508, 1510, 1511, 1513, 1524, 1530, 1533, 1562, 1632, 1651, 1706, 3027, 3027, 3027, 3028, 3031, 3032, 3066, 3073, 3101, 3103, 3103, 3104, 3106, 3108, 3110, 3110, 3114, 3117, 3120, 3124, 3129, 3171, 3180, 3185, 3191, 3196, 3261, 3846
Zero-point energy: 1165 kJ/mol
Entropy at 298.15 K (vibrations below 60 cm^-1 counted as 60): 703.7 J/(mol K)
Rotational constants (GHz): 0.352, 0.120, 0.107

52
CC(C)(C)c1cccc([C@H](C/C=N\O)c2nc(C(C)(C)C)cs2)c1
C 1.1482 0.3010 -0.4650
C -1.9015 2.9553 -3.3298
H -2.2780 3.4667 -1.2581
H 1.9116 -0.4102 -0.7851
H 1.6194 -2.3820 4.6321
C -2.7129 2.7348 -4.6016
C 0.6445 -3.3960 2.9758
C 0.8706 -3.1584 4.4729
H -2.4029 0.1232 2.5668
O 4.2668 0.4663 -0.2566
H -2.0667 2.4957 -5.4469
H 1.1143 2.3113 0.3075
H 2.4748 1.5128 2.1731
C 0.2665 0.6084 -1.6410
S -0.0722 -0.5874 -2.8403
H -3.5707 2.5219 -2.0082
H -0.2276 3.8675 -4.3703
C -1.4934 -0.3296 2.1960
C -1.1323 1.7119 -2.9603
H -3.2646 3.6423 -4.8469
H -0.5923 -4.6772 1.7320
C 0.3547 -0.3355 0.6606
C -0.9058 4.0982 -3.5479
H 2.4351 1.9929 -0.8188
C 1.8623 1.5792 0.0103
C -0.8124 0.2555 1.1347
H -1.3624 -4.2053 3.2471
H -1.5699 -1.9347 3.6008
H -3.3822 4.2349 -2.4099
H 1.7369 -1.9397 0.8746
C 0.8237 -1.5053 1.2575
C -0.4144 -4.4887 2.7909
H 2.7522 -3.1522 2.4841
N 3.9367 0.7603 1.0811
H 1.8462 -4.1139 1.3062
C 1.9556 -3.8876 2.3672
H -0.0796 -5.4180 3.2549
H 5.1578 0.1212 -0.1704
C 2.7777 1.2900 1.1583
H -1.1883 1.1577 0.6692
H -0.3125 4.2623 -2.6499
H -1.6224 0.2577 -4.5386
H 2.2664 -4.8024 2.8724
C -2.8423 3.3159 -2.1771
H 1.2213 -4.0765 4.9464
C -1.0175 -1.4965 2.7803
H -1.4390 5.0190 -3.7891
H -3.4344 1.9264 -4.4764
H -0.0467 -2.8514 4.9733
C 0.1532 -2.1082 2.3218
N -0.3443 1.7409 -1.8266
C -1.1070 0.5254 -3.6330

## CC(C)(C)c1cccc(C(F)F)c1, C11H14F2

Vibrational wavenumbers, cm⁻¹: 19, 43, 109, 132, 167, 233, 246, 272, 304, 321, 322, 336, 364, 386, 434, 449, 502, 537, 556, 568, 679, 715, 744, 806, 851, 912, 930, 947, 955, 958, 963, 1000, 1017, 1048, 1055, 1100, 1116, 1125, 1150, 1198, 1243, 1247, 1252, 1309, 1322, 1351, 1389, 1401, 1403, 1406, 1431, 1467, 1488, 1491, 1496, 1511, 1514, 1525, 1531, 1638, 1660, 3030, 3030, 3034, 3084, 3106, 3106, 3110, 3112, 3116, 3118, 3189, 3197, 3211, 3217
Zero-point energy: 594 kJ/mol
Entropy at 298.15 K (vibrations below 60 cm^-1 counted as 60): 460.3 J/(mol K)
Rotational constants (GHz): 1.428, 0.475, 0.391

27
CC(C)(C)c1cccc(C(F)F)c1
H -0.6520 2.2933 3.2944
H -0.6097 -1.7672 -3.1042
H -1.0168 -0.1906 1.4467
H -0.0198 -0.1073 -3.0789
C -0.5678 -0.9163 -1.1321
H -1.1073 -3.0104 -1.0575
H 1.0215 -1.4298 -2.5310
H -0.9800 -2.2624 0.5353
H 2.9274 2.1413 -0.3621
H 2.2090 2.5556 1.9718
C 2.0587 1.6355 0.0348
C -0.0028 -1.0566 -2.5431
H -2.6014 -1.1302 -1.8417
H -2.4889 -0.3599 -0.2598
C -0.5408 -2.2939 -0.4611
H 1.6937 0.5785 -1.7811
C 0.0671 1.4763 3.2334
H 0.4828 -2.6571 -0.3679
H -2.0634 0.5496 -1.7106
C 0.2315 0.0708 -0.2889
F -0.5298 0.3749 3.7620
C 0.5440 1.2038 1.8373
F 1.1106 1.7962 4.0431
C 1.3531 0.7444 -0.7704
C -0.1601 0.3204 1.0304
C -2.0181 -0.4324 -1.2393
C 1.6592 1.8735 1.3405

## CC(C)(C)c1cccc(/C=N\c2ccno2)c1, C14H16N2O

Vibrational wavenumbers, cm⁻¹: 23, 42, 56, 72, 120, 138, 151, 232, 244, 276, 278, 309, 326, 337, 341, 352, 388, 439, 459, 485, 535, 544, 610, 630, 640, 681, 709, 713, 764, 794, 810, 843, 911, 914, 924, 928, 931, 947, 950, 957, 964, 983, 1000, 1008, 1016, 1046, 1050, 1055, 1116, 1144, 1194, 1207, 1225, 1246, 1248, 1249, 1311, 1323, 1359, 1364, 1401, 1404, 1425, 1432, 1474, 1488, 1491, 1494, 1507, 1511, 1515, 1524, 1529, 1609, 1631, 1649, 1694, 3026, 3029, 3033, 3103, 3105, 3108, 3111, 3113, 3115, 3117, 3176, 3184, 3203, 3233, 3247, 3293
Zero-point energy: 717 kJ/mol
Entropy at 298.15 K (vibrations below 60 cm^-1 counted as 60): 517.6 J/(mol K)
Rotational constants (GHz): 0.673, 0.393, 0.281

33
CC(C)(C)c1cccc(/C=N\c2ccno2)c1
H 4.1343 -1.5501 1.0283
H -3.7257 -0.2955 2.0036
H -1.8812 -1.0174 3.4940
C -1.1403 -0.0496 -0.2023
H 0.2847 -1.7461 3.7993
C 0.5797 0.1687 -2.0475
H 4.5495 0.8235 -0.3422
H 0.8917 -0.5008 0.2762
H -1.5676 -0.2701 -3.6168
C -2.4420 0.0084 0.3159
C -0.1166 -0.4407 0.6519
N 1.9437 -1.0729 2.9172
H 1.2307 0.8132 -1.4556
C -0.8868 0.3351 -1.6558
H -1.4780 -1.5982 -2.4528
C 3.8291 0.6013 0.4276
C -1.7382 -0.5466 -2.5756
C 3.6176 -0.6142 1.1208
N 3.0230 1.5545 0.8213
C -2.7119 -0.3360 1.6316
C -1.6781 -0.7380 2.4683
H -2.8022 -0.4352 -2.3700
H 0.9120 -0.8637 -1.9297
C 2.5833 -0.3180 1.9545
H -3.2586 0.3220 -0.3204
C -0.3692 -0.7699 1.9901
O 2.2214 0.9696 1.8083
H -2.3229 1.9789 -1.6161
H 0.7027 0.4405 -3.0961
H -1.1115 2.0959 -2.8936
C -1.2739 1.8051 -1.8548
C 0.6699 -1.2037 2.9382
H -0.6685 2.4501 -1.2179